Calculated conformers (gas phase, atoms numbered as in the SMILES, hydrogens last, ±0.4 kJ/mol)

COC/C=C(\CN)C1CC1

conformer: shape, ΔE (kJ/mol)
- 1: C1-O2-C3-C4 180°; O2-C3-C4-C5 -67°; C4-C5-C6-N7 92°; C5-C6-N7-H19 -56°; C4-C5-C8-C9 24°, 0.0
- 2: C1-O2-C3-C4 67°; O2-C3-C4-C5 65°; C4-C5-C6-N7 -96°; C5-C6-N7-H19 -170°; C4-C5-C8-C9 -22°, 0.5
- 3: C1-O2-C3-C4 -72°; O2-C3-C4-C5 117°; C4-C5-C6-N7 105°; C5-C6-N7-H19 175°; C4-C5-C8-C9 22°, 1.9
- 4: C1-O2-C3-C4 -175°; O2-C3-C4-C5 -115°; C4-C5-C6-N7 -107°; C5-C6-N7-H19 67°; C4-C5-C8-C9 -93°, 3.3
- 5: C1-O2-C3-C4 -71°; O2-C3-C4-C5 120°; C4-C5-C6-N7 91°; C5-C6-N7-H19 -65°; C4-C5-C8-C9 -27°, 5.6

COC/C=C(/OC(F)(F)F)C1CC1

- 1: C1-O2-C3-C4 177°; O2-C3-C4-C5 103°; C4-C5-O6-C7 -5°; C5-O6-C7-F8 -178°; C4-C5-C11-C12 -114°, 0.0
- 2: C1-O2-C3-C4 -177°; O2-C3-C4-C5 -105°; C4-C5-O6-C7 123°; C5-O6-C7-F8 -167°; C4-C5-C11-C12 45°, 1.2
- 3: C1-O2-C3-C4 -70°; O2-C3-C4-C5 121°; C4-C5-O6-C7 9°; C5-O6-C7-F8 56°; C4-C5-C11-C12 52°, 3.2
- 4: C1-O2-C3-C4 72°; O2-C3-C4-C5 -134°; C4-C5-O6-C7 -2°; C5-O6-C7-F8 62°; C4-C5-C11-C12 60°, 3.4
- 5: C1-O2-C3-C4 178°; O2-C3-C4-C5 136°; C4-C5-O6-C7 7°; C5-O6-C7-F8 177°; C4-C5-C11-C12 48°, 4.9

COC/C=C(/c1ccc(C(F)(F)F)cc1)C1CC1

- 1: C1-O2-C3-C4 177°; O2-C3-C4-C5 133°; C4-C5-C6-C7 35°; C8-C9-C10-F11 105°; C4-C5-C16-C17 -133°, 0.0
- 2: C1-O2-C3-C4 -179°; O2-C3-C4-C5 -150°; C4-C5-C6-C7 31°; C8-C9-C10-F11 -16°; C4-C5-C16-C17 -58°, 1.0
- 3: C1-O2-C3-C4 -71°; O2-C3-C4-C5 132°; C4-C5-C6-C7 148°; C8-C9-C10-F11 106°; C4-C5-C16-C17 128°, 1.0
- 4: C1-O2-C3-C4 -72°; O2-C3-C4-C5 117°; C4-C5-C6-C7 145°; C8-C9-C10-F11 -135°; C4-C5-C16-C17 65°, 1.3
- 5: C1-O2-C3-C4 -71°; O2-C3-C4-C5 117°; C4-C5-C6-C7 144°; C8-C9-C10-F11 50°; C4-C5-C16-C17 66°, 1.3